Conformers of COC/C=N\OC(=O)Cc1ccc(C#N)cc1, computed (isolated molecules, atoms numbered as in the SMILES, hydrogens last, ±0.4 kJ/mol):

| conformer | shape | relative energy (kJ/mol) |
| --- | --- | --- |
| 1 | C1-O2-C3-C4 -179°; O2-C3-C4-N5 -180°; C4-N5-O6-C7 180°; N5-O6-C7-O8 179°; O6-C7-C9-C10 -179° | 0.0 |
| 2 | C1-O2-C3-C4 -75°; O2-C3-C4-N5 109°; C4-N5-O6-C7 -151°; N5-O6-C7-O8 4°; O6-C7-C9-C10 -69° | 4.2 |
| 3 | C1-O2-C3-C4 -75°; O2-C3-C4-N5 113°; C4-N5-O6-C7 175°; N5-O6-C7-O8 177°; O6-C7-C9-C10 -76° | 6.2 |
| 4 | C1-O2-C3-C4 74°; O2-C3-C4-N5 -116°; C4-N5-O6-C7 178°; N5-O6-C7-O8 -179°; O6-C7-C9-C10 -179° | 8.2 |